## Computed isomers of C20H30ClNS2 (gas phase, 298.15 K, ±1.4 kJ/mol)

isomer: relative enthalpy (kJ/mol)
CC(C)[C@H]1CCCC[C@@H]1SCCN[C@@]1(Cl)CSc2ccccc2C1: 0
CC(C)[C@H]1CCCC[C@@H]1SCCN[C@]1(Cl)CSc2ccccc2C1: 4
CC(C)[C@H]1CCCC[C@H]1SCCN[C@]1(Cl)CSc2ccccc2C1: 9
CC(C)[C@H]1CCCC[C@H]1SCCN[C@@]1(Cl)CSc2ccccc2C1: 13